Isomers, calculated (gas phase, 298.15 K, from a machine-learned potential, ±0.2 kcal/mol)

C5H6N2O

isomer: enthalpy above the lowest of these (kcal/mol)
C/N=C(\C#N)CC=O: 0.0
C/N=C(/C#N)CC=O: 4.0

C14H15ClO

COC/C=C/C=C/C=C/c1ccc(Cl)cc1: 0.0
COC/C=C/C=C\C=C\c1ccc(Cl)cc1: 1.1
COC/C=C/C=C/C=C\c1ccc(Cl)cc1: 2.4
COC/C=C/C=C\C=C/c1ccc(Cl)cc1: 4.0

C7H15NS

CS[C@@H]1CC[C@@H](N)CC1: 0.0
CS[C@@H]1CC[C@H](N)CC1: 1.0

C9H14O2

CO/C=C/C=C/C=C/CCO: 0.0
CO/C=C/C=C\C=C/CCO: 2.1
CO/C=C/C=C\C=C\CCO: 2.5
CO/C=C/C=C/C=C\CCO: 2.6